Proton affinities (calculated, gas phase, 298.15 K, ±2 kJ/mol)

Cc1ccc(C2CCC=CC2CCO)cc1:

ion formed: atom, proton affinity (kJ/mol)
Cc1ccc(C2CCC=CC2CC[OH2+])cc1: O, 859

ClC1C=CCCC1c1ccncc1:

ClC1C=CCCC1c1cc[nH+]cc1: N, 954